# Bond dissociation enthalpy by substituent (computed, gas phase, 298.15 K, ±3 kJ/mol)

{"substituent": "vinyl", "molecule": "C=CC(CO)NC(=O)c1ccccc1", "product": "C=C[CH]CO + [NH]C(=O)c1ccccc1", "bond_dissociation_enthalpy_kj_per_mol": 349}
{"substituent": "phenyl", "molecule": "O=C(NC(CO)c1ccccc1)c1ccccc1", "product": "[NH]C(=O)c1ccccc1 + OC[CH]c1ccccc1", "bond_dissociation_enthalpy_kj_per_mol": 359}
{"substituent": "formyl", "molecule": "O=CC(CO)NC(=O)c1ccccc1", "product": "O=C[CH]CO + [NH]C(=O)c1ccccc1", "bond_dissociation_enthalpy_kj_per_mol": 372}
{"substituent": "mercapto", "molecule": "O=C(NC(S)CO)c1ccccc1", "product": "[NH]C(=O)c1ccccc1 + OC[CH]S", "bond_dissociation_enthalpy_kj_per_mol": 375}
{"substituent": "acetyl", "molecule": "CC(=O)C(CO)NC(=O)c1ccccc1", "product": "CC(=O)[CH]CO + [NH]C(=O)c1ccccc1", "bond_dissociation_enthalpy_kj_per_mol": 377}
{"substituent": "dimethylamino", "molecule": "CN(C)C(CO)NC(=O)c1ccccc1", "product": "CN(C)[CH]CO + [NH]C(=O)c1ccccc1", "bond_dissociation_enthalpy_kj_per_mol": 378}
{"substituent": "methoxycarbonyl", "molecule": "COC(=O)C(CO)NC(=O)c1ccccc1", "product": "COC(=O)[CH]CO + [NH]C(=O)c1ccccc1", "bond_dissociation_enthalpy_kj_per_mol": 380}
{"substituent": "tert-butyl", "molecule": "CC(C)(C)C(CO)NC(=O)c1ccccc1", "product": "CC(C)(C)[CH]CO + [NH]C(=O)c1ccccc1", "bond_dissociation_enthalpy_kj_per_mol": 402}
{"substituent": "methyl", "molecule": "CC(CO)NC(=O)c1ccccc1", "product": "C[CH]CO + [NH]C(=O)c1ccccc1", "bond_dissociation_enthalpy_kj_per_mol": 404}
{"substituent": "ethyl", "molecule": "CCC(CO)NC(=O)c1ccccc1", "product": "CC[CH]CO + [NH]C(=O)c1ccccc1", "bond_dissociation_enthalpy_kj_per_mol": 405}
{"substituent": "isopropyl", "molecule": "CC(C)C(CO)NC(=O)c1ccccc1", "product": "CC(C)[CH]CO + [NH]C(=O)c1ccccc1", "bond_dissociation_enthalpy_kj_per_mol": 407}
{"substituent": "acetoxy", "molecule": "CC(=O)OC(CO)NC(=O)c1ccccc1", "product": "CC(=O)O[CH]CO + [NH]C(=O)c1ccccc1", "bond_dissociation_enthalpy_kj_per_mol": 415}

{"substituent": "tert-butyl", "molecule": "CC(C)(C)c1ccc2ccc(Cl)cc2n1", "product": "CC(C)(C)c1c[c]c2ccc(Cl)cc2n1 + [H]", "bond_dissociation_enthalpy_kj_per_mol": 470}
{"substituent": "benzyl", "molecule": "Clc1ccc2ccc(Cc3ccccc3)nc2c1", "product": "Clc1ccc2[c]cc(Cc3ccccc3)nc2c1 + [H]", "bond_dissociation_enthalpy_kj_per_mol": 470}
{"substituent": "acetyl", "molecule": "CC(=O)c1ccc2ccc(Cl)cc2n1", "product": "CC(=O)c1c[c]c2ccc(Cl)cc2n1 + [H]", "bond_dissociation_enthalpy_kj_per_mol": 471}
{"substituent": "vinyl", "molecule": "C=Cc1ccc2ccc(Cl)cc2n1", "product": "C=Cc1c[c]c2ccc(Cl)cc2n1 + [H]", "bond_dissociation_enthalpy_kj_per_mol": 471}
{"substituent": "hydroxymethyl", "molecule": "OCc1ccc2ccc(Cl)cc2n1", "product": "OCc1c[c]c2ccc(Cl)cc2n1 + [H]", "bond_dissociation_enthalpy_kj_per_mol": 472}
{"substituent": "ethynyl", "molecule": "C#Cc1ccc2ccc(Cl)cc2n1", "product": "C#Cc1c[c]c2ccc(Cl)cc2n1 + [H]", "bond_dissociation_enthalpy_kj_per_mol": 472}
{"substituent": "bromo", "molecule": "Clc1ccc2ccc(Br)nc2c1", "product": "Clc1ccc2[c]cc(Br)nc2c1 + [H]", "bond_dissociation_enthalpy_kj_per_mol": 473}
{"substituent": "methylsulfonyl", "molecule": "CS(=O)(=O)c1ccc2ccc(Cl)cc2n1", "product": "CS(=O)(=O)c1c[c]c2ccc(Cl)cc2n1 + [H]", "bond_dissociation_enthalpy_kj_per_mol": 473}
{"substituent": "carboxy", "molecule": "O=C(O)c1ccc2ccc(Cl)cc2n1", "product": "O=C(O)c1c[c]c2ccc(Cl)cc2n1 + [H]", "bond_dissociation_enthalpy_kj_per_mol": 474}
{"substituent": "hydroxy", "molecule": "Oc1ccc2ccc(Cl)cc2n1", "product": "Oc1c[c]c2ccc(Cl)cc2n1 + [H]", "bond_dissociation_enthalpy_kj_per_mol": 474}
{"substituent": "trifluoromethyl", "molecule": "FC(F)(F)c1ccc2ccc(Cl)cc2n1", "product": "FC(F)(F)c1c[c]c2ccc(Cl)cc2n1 + [H]", "bond_dissociation_enthalpy_kj_per_mol": 474}
{"substituent": "fluoro", "molecule": "Fc1ccc2ccc(Cl)cc2n1", "product": "Fc1c[c]c2ccc(Cl)cc2n1 + [H]", "bond_dissociation_enthalpy_kj_per_mol": 475}

{"substituent": "aminomethyl", "molecule": "CN(C)C1CCN(CN)C(=O)C1", "product": "CN(C)C1C[CH]N(CN)C(=O)C1 + [H]", "bond_dissociation_enthalpy_kj_per_mol": 378}
{"substituent": "isopropyl", "molecule": "CC(C)N1CCC(N(C)C)CC1=O", "product": "CC(C)N1[CH]CC(N(C)C)CC1=O + [H]", "bond_dissociation_enthalpy_kj_per_mol": 380}
{"substituent": "dimethylamino", "molecule": "CN(C)C1CCN(N(C)C)C(=O)C1", "product": "CN(C)C1C[CH]N(N(C)C)C(=O)C1 + [H]", "bond_dissociation_enthalpy_kj_per_mol": 382}
{"substituent": "cyclopropyl", "molecule": "CN(C)C1CCN(C2CC2)C(=O)C1", "product": "CN(C)C1C[CH]N(C2CC2)C(=O)C1 + [H]", "bond_dissociation_enthalpy_kj_per_mol": 384}
{"substituent": "methoxy", "molecule": "CON1CCC(N(C)C)CC1=O", "product": "CON1[CH]CC(N(C)C)CC1=O + [H]", "bond_dissociation_enthalpy_kj_per_mol": 385}
{"substituent": "methylthio", "molecule": "CSN1CCC(N(C)C)CC1=O", "product": "CSN1[CH]CC(N(C)C)CC1=O + [H]", "bond_dissociation_enthalpy_kj_per_mol": 386}
{"substituent": "vinyl", "molecule": "C=CN1CCC(N(C)C)CC1=O", "product": "C=CN1[CH]CC(N(C)C)CC1=O + [H]", "bond_dissociation_enthalpy_kj_per_mol": 389}
{"substituent": "ethynyl", "molecule": "C#CN1CCC(N(C)C)CC1=O", "product": "C#CN1[CH]CC(N(C)C)CC1=O + [H]", "bond_dissociation_enthalpy_kj_per_mol": 390}
{"substituent": "methylsulfonyl", "molecule": "CN(C)C1CCN(S(C)(=O)=O)C(=O)C1", "product": "CN(C)C1C[CH]N(S(C)(=O)=O)C(=O)C1 + [H]", "bond_dissociation_enthalpy_kj_per_mol": 394}
{"substituent": "fluoro", "molecule": "CN(C)C1CCN(F)C(=O)C1", "product": "CN(C)C1C[CH]N(F)C(=O)C1 + [H]", "bond_dissociation_enthalpy_kj_per_mol": 396}
{"substituent": "cyano", "molecule": "CN(C)C1CCN(C#N)C(=O)C1", "product": "CN(C)C1C[CH]N(C#N)C(=O)C1 + [H]", "bond_dissociation_enthalpy_kj_per_mol": 397}
{"substituent": "nitro", "molecule": "CN(C)C1CCN([N+](=O)[O-])C(=O)C1", "product": "CN(C)C1C[CH]N([N+](=O)[O-])C(=O)C1 + [H]", "bond_dissociation_enthalpy_kj_per_mol": 400}